**Electron affinities of radicals, calculated (gas phase, 298.15 K, from a machine-learned potential, ±0.5 kcal/mol)**

radical                   anion                      electron affinity (kcal/mol)
[NH]Cc1c[nH]c(CN)n1       [NH-]Cc1c[nH]c(CN)n1       15.7
[NH]Cc1nc(CN)c[nH]1       [NH-]Cc1nc(CN)c[nH]1       34.9
CNC(=O)[CH]C(N)=O         CNC(=O)[CH-]C(N)=O         56.9
NCC1=C[N]C(CN)=N1         NCc1c[n-]c(CN)n1           62.0
[CH2]C(=O)C(F)(F)c1nnno1  [CH2-]C(=O)C(F)(F)c1nnno1  69.3
C[N]C(=O)CC(N)=O          C[N-]C(=O)CC(N)=O          74.5
CNC(=O)CC([NH])=O         CNC(=O)CC([NH-])=O         79.9
CCOC(=O)[N]C[N+](=O)[O-]  CCOC(=O)[N-]C[N+](=O)[O-]  80.5